# Calculated acidities of C=COC(=O)Cc1ccc(N)cc1 (isolated molecules, 298.15 K, machine-learned potential, ±2 kJ/mol)

ion formed	atom	deprotonation enthalpy (kJ/mol)
C=COC(=O)[CH-]c1ccc(N)cc1	C	1458.8
C=COC(=O)Cc1ccc([NH-])cc1	N	1515.6